Computed proton affinities (gas phase, 298.15 K, ±0.02 eV)

**C=CCNc1cccc(N)c1**

ion formed: atom | proton affinity (eV)
C=CC[NH2+]c1cccc(N)c1: N | 9.705
C=CCNc1cccc([NH3+])c1: N | 9.409

**C=CCNc1cccc(OC(C)=O)c1**

C=CC[NH2+]c1cccc(OC(C)=O)c1: N | 9.600
C=CCNc1cccc(OC(C)=[OH+])c1: O | 8.956
C=CCNc1cccc([OH+]C(C)=O)c1: O | 8.169

**C=CCNc1cccc(S(C)(=O)=O)c1**

C=CC[NH2+]c1cccc(S(C)(=O)=O)c1: N | 9.256
C=CCNc1cccc(S(C)(=O)=[OH+])c1: O | 8.809

**C=CCNc1cccc(SC)c1**

C=CC[NH2+]c1cccc(SC)c1: N | 9.647
C=CCNc1cccc([SH+]C)c1: S | 9.038

**C=CCNc1cccc([N+](=O)[O-])c1**

C=CC[NH2+]c1cccc([N+](=O)[O-])c1: N | 9.120

**C=CCNc1ccccc1**

C=CC[NH2+]c1ccccc1: N | 9.564

**C=Cc1cccc(NC)c1**

C=Cc1cccc([NH2+]C)c1: N | 9.484

**C=Cc1cccc(NCC(=O)OC)c1**

C=Cc1cccc([NH2+]CC(=O)OC)c1: N | 9.538
C=Cc1cccc(NCC(=[OH+])OC)c1: O | 8.980

**C=Cc1cccc(NCC(C)C)c1**

C=Cc1cccc([NH2+]CC(C)C)c1: N | 9.676

**C=Cc1cccc(NCC(N)=O)c1**

C=Cc1cccc([NH2+]CC(N)=O)c1: N | 9.600
C=Cc1cccc(NCC(N)=[OH+])c1: O | 9.302

**C=Cc1cccc(NCCN)c1**

C=Cc1cccc([NH2+]CCN)c1: N | 9.883
C=Cc1cccc(NCC[NH3+])c1: N | 9.711

**C=Cc1cccc(NCCc2ccccc2)c1**

C=Cc1cccc([NH2+]CCc2ccccc2)c1: N | 9.778